**Bonds broken and formed (calculated, isolated molecules, 298.15 K, bond dissociation enthalpies in kJ/mol, ±1.8 kJ/mol)**

CCCNOC(C)=O + bromine (BrBr) → CC(=O)ONCC(C)Br + hydrogen bromide (Br); broken C-H in CCCNOC(C)=O 414.0, Br-Br in bromine (BrBr) 192.5; formed C-Br in CC(=O)ONCC(C)Br 296.5, H-Br in hydrogen bromide (Br) 364.7; ΔH 606.5 - 661.2 = -54.7 kJ/mol

CC(C)(C)CO + hydrogen bromide (Br) → CC(C)(C)Br + methanol (CO); broken C-C in CC(C)(C)CO 352.2, Br-H in hydrogen bromide (Br) 364.7; formed C-Br in CC(C)(C)Br 297.3, C-H in methanol (CO) 401.6; ΔH 716.9 - 698.9 = 18.0 kJ/mol

CC(C)CO + water (O) → 2-propanol (CC(C)O) + methanol (CO); broken C-C in CC(C)CO 355.8, O-H in water (O) 496.4; formed C-O in 2-propanol (CC(C)O) 398.9, C-H in methanol (CO) 401.6; ΔH 852.2 - 800.5 = 51.7 kJ/mol